## Geometry, computed (isolated molecules, Å, at the energy minimum)

### COC(=O)[C@H]1SC[C@H]1CSc1ncc2cncnc2n1, C12H12N4O2S2

32
COC(=O)[C@H]1SC[C@H]1CSc1ncc2cncnc2n1
C 1.2197 -1.7541 -2.3962
C 1.4522 -1.0623 0.0940
O 3.5081 0.3891 -1.4451
H -2.3954 1.7871 3.7004
C -0.4289 0.1223 1.7088
N -0.8223 1.1009 2.5892
S 1.0578 -0.3937 -3.6168
H -5.0790 -2.7501 1.2655
H 0.5546 -2.5935 -2.5744
C -4.4460 -1.9547 1.6357
C 3.9636 2.8531 -2.2017
H -4.7281 0.5726 3.6584
H 4.6364 2.2598 -2.8147
H 4.3317 2.8701 -1.1792
H 2.5302 -1.1707 0.0058
N -5.0446 -1.0997 2.5065
H 1.0227 -1.9562 0.5428
C -4.2834 -0.1290 2.9607
C -2.0575 1.0285 3.0021
C 1.1630 0.5053 -2.0092
H 2.2537 -2.0854 -2.3285
N -3.2086 -1.9366 1.1922
H 3.8701 3.8589 -2.5933
C 2.5625 1.0262 -1.8428
C -2.4300 -0.9345 1.6635
N -1.1471 -0.8689 1.2339
H -0.2632 -0.8246 -1.1528
H 0.4477 1.3166 -1.9175
C -2.9413 0.0110 2.5684
C 0.8198 -0.7991 -1.2597
O 2.6421 2.3007 -2.2420
S 1.2395 0.3108 1.2461

Rotational constants (GHz): 0.599, 0.148, 0.131

### COC(=O)[C@H]1SC[C@H]2CCCC[C@H]21, C10H16O2S

29
COC(=O)[C@H]1SC[C@H]2CCCC[C@H]21
H -1.9583 0.4475 2.3721
C -0.6539 2.0044 1.6307
H 0.6025 0.8825 -2.2448
H -2.5797 2.2118 -0.6484
O 1.8805 -1.2342 -2.0031
H 1.3187 0.7285 -0.0154
S -1.7379 0.3733 -1.9591
H 3.5334 -2.3591 -2.2519
H -1.3893 2.7912 1.8105
H 0.6487 -1.5539 0.5310
C 0.5338 -1.2143 -2.0519
O -0.1326 -2.1658 -2.3555
H -0.1836 -1.2052 2.8416
H -2.5923 0.7006 0.2659
C -0.0485 -0.7398 0.7392
C -0.6321 1.6497 0.1437
C 2.4618 -2.5016 -2.3286
H 0.3214 2.4192 1.8999
C 0.2715 0.4510 -0.1616
C -0.9333 0.7960 2.5203
H -0.2494 2.5052 -0.4200
H -1.0480 -1.1181 0.5072
H 2.1829 -2.7972 -3.3364
C -2.0118 1.3120 -0.4224
H -0.8532 1.0882 3.5681
H 1.0518 -0.0240 2.4421
C 0.0425 0.1579 -1.6530
C 0.0308 -0.3429 2.2096
H 2.1235 -3.2627 -1.6298

Rotational constants (GHz): 1.131, 0.531, 0.417

### COC(=O)[C@H]1SC[C@H]2CCCC[C@@H]21, C10H16O2S

29
COC(=O)[C@H]1SC[C@H]2CCCC[C@@H]21
H -0.4787 -1.5942 2.4002
H -0.0645 0.1489 4.0999
H 1.0010 -1.8623 0.4500
C 0.2910 0.2947 3.0791
H 1.1889 -1.6655 2.9405
C -1.1540 2.1452 -0.0238
S -0.6018 1.8069 -1.7291
C 0.4729 -1.0550 2.3888
C -0.2126 1.3573 0.8721
H 1.2612 0.7959 3.1500
H -0.8584 -1.6233 -4.5414
C 0.3354 0.2969 -1.2498
O 0.5553 -0.6278 -3.3942
H 0.5392 -2.5961 -4.0538
H -1.6738 0.7315 2.3087
H 0.7628 1.8593 0.8718
H -1.1043 3.2186 0.1472
O -0.7356 -1.7545 -1.9428
H 1.9255 -0.4358 0.9180
C -0.0467 0.0043 0.1907
C -0.0236 -0.8176 -2.1995
H -1.0251 -0.4882 0.1723
C 0.2160 -1.6108 -4.3789
C 0.9292 -0.8901 0.9400
C -0.6797 1.1900 2.3100
H 0.7383 -1.3125 -5.2801
H -2.1830 1.8097 0.1053
H -0.7746 2.1618 2.7980
H 1.3996 0.5127 -1.3492

Rotational constants (GHz): 1.245, 0.475, 0.371